Calculated enthalpies of homolysis (isolated molecules, 298.15 K, some bonds left out, machine-learned potential, ±0.5 kcal/mol)

**O=C(O)C1CCCC(O)C1**

bond: radicals formed; enthalpy of homolysis (kcal/mol)
C-O: O=[C]C1CCCC(O)C1 + hydroxyl radical ([OH]); 109.1
O-H: [O]C(=O)C1CCCC(O)C1 + hydrogen atom ([H]); 108.9
O-H: [O]C1CCCC(C(=O)O)C1 + hydrogen atom ([H]); 106.1
C-H: O=C(O)C1CC[CH]C(O)C1 + hydrogen atom ([H]); 99.8
C-H: O=C(O)C1[CH]C(O)CCC1 + hydrogen atom ([H]); 99.5
C-H: O=C(O)C1C[CH]CC(O)C1 + hydrogen atom ([H]); 99.4
C-H: O=C(O)C1[CH]CCC(O)C1 + hydrogen atom ([H]); 98.8
C-O: O=C(O)C1C[CH]CCC1 + hydroxyl radical ([OH]); 95.8
C-H: O=C(O)C1CCC[C](O)C1 + hydrogen atom ([H]); 94.1
C-C: O=[C]O + OC1C[CH]CCC1; 91.7
C-H: O=C(O)[C]1CCCC(O)C1 + hydrogen atom ([H]); 90.4

**O=C(O)C1CCCC(c2ccccc2)C1**

C-H: O=C(O)C1CCCC(c2cc[c]cc2)C1 + hydrogen atom ([H]); 112.9
C-H: O=C(O)C1CCCC(c2c[c]ccc2)C1 + hydrogen atom ([H]); 112.5
C-H: O=C(O)C1CCCC(c2[c]cccc2)C1 + hydrogen atom ([H]); 111.9
C-O: O=[C]C1CCCC(c2ccccc2)C1 + hydroxyl radical ([OH]); 109.2
O-H: [O]C(=O)C1CCCC(c2ccccc2)C1 + hydrogen atom ([H]); 109.0
C-C: O=C(O)C1C[CH]CCC1 + phenyl radical ([c]1ccccc1); 101.9
C-H: O=C(O)C1[CH]CCC(c2ccccc2)C1 + hydrogen atom ([H]); 99.9
C-H: O=C(O)C1[CH]C(c2ccccc2)CCC1 + hydrogen atom ([H]); 99.6
C-H: O=C(O)C1CC[CH]C(c2ccccc2)C1 + hydrogen atom ([H]); 99.2
C-H: O=C(O)C1C[CH]CC(c2ccccc2)C1 + hydrogen atom ([H]); 99.0
C-C: O=[C]O + [CH]1CCCC(c2ccccc2)C1; 91.9
C-H: O=C(O)[C]1CCCC(c2ccccc2)C1 + hydrogen atom ([H]); 90.7
C-H: O=C(O)C1CCC[C](c2ccccc2)C1 + hydrogen atom ([H]); 88.5

**O=C(OO)C1CCCC([N+](=O)[O-])C1**

C-H: O=C(OO)C1CC[CH]C([N+](=O)[O-])C1 + hydrogen atom ([H]); 101.6
C-H: O=C(OO)C1[CH]C([N+](=O)[O-])CCC1 + hydrogen atom ([H]); 100.4
C-H: O=C(OO)C1[CH]CCC([N+](=O)[O-])C1 + hydrogen atom ([H]); 100.3
C-H: O=C(OO)C1C[CH]CC([N+](=O)[O-])C1 + hydrogen atom ([H]); 99.7
O-H: [O]OC(=O)C1CCCC([N+](=O)[O-])C1 + hydrogen atom ([H]); 97.4
C-H: O=C(OO)C1CCC[C]([N+](=O)[O-])C1 + hydrogen atom ([H]); 94.7
C-H: O=C(OO)[C]1CCCC([N+](=O)[O-])C1 + hydrogen atom ([H]); 91.7
C-O: O=[C]C1CCCC([N+](=O)[O-])C1 + [O]O; 82.7
C-N: O=C(OO)C1C[CH]CCC1 + O=[N+][O-]; 61.5
O-O: [O]C(=O)C1CCCC([N+](=O)[O-])C1 + hydroxyl radical ([OH]); 46.3

**O=C(OO)C1CCCCC1**

C-H: O=C(OO)C1[CH]CCCC1 + hydrogen atom ([H]); 100.2
C-H: O=C(OO)C1CC[CH]CC1 + hydrogen atom ([H]); 99.4
C-H: O=C(OO)C1C[CH]CCC1 + hydrogen atom ([H]); 99.2
O-H: [O]OC(=O)C1CCCCC1 + hydrogen atom ([H]); 97.3
C-H: O=C(OO)[C]1CCCCC1 + hydrogen atom ([H]); 91.2
C-O: O=[C]C1CCCCC1 + [O]O; 83.1
O-O: [O]C(=O)C1CCCCC1 + hydroxyl radical ([OH]); 46.2